**Tautomers, computed (gas phase, 298.15 K, ±0.4 to 0.8 kcal/mol)**

tautomer A: tautomer B, ΔH (A to B) (kcal/mol), ΔG (A to B) (kcal/mol), B at equilibrium (%)
COC(=O)c1cccc(C(C)=O)c1: C=C(O)c1cccc(C(=O)OC)c1, 12.3, 12.7, <1
CC(C)OC(=O)CF: CC(C)OC(O)=CF, 26.3, 26.6, <1
Nc1ccc(C=Cc2cccc([N+](=O)[O-])c2)cc1: N=C1C=CC(=CCc2cccc([N+](=O)[O-])c2)C=C1, 21.5, 22.2, <1
CC(N)C(=O)OCF: CC(N)=C(O)OCF, 22.4, 22.4, <1
CC(N)C(=O)OCF: C=C(N)C(O)OCF, 19.4, 20.0, <1
CC(N)C(=O)OCF: CC(=N)C(O)OCF, 14.1, 14.3, <1
CC(=O)CCC(=O)ON=Cc1ccc(C)cc1: CC(=O)CC=C(O)ON=Cc1ccc(C)cc1, 22.6, 22.4, <1
CC(=O)CCC(=O)ON=Cc1ccc(C)cc1: C=c1ccc(=CNOC(O)=CC=C(C)O)cc1, 61.9, 63.0, <1
CC(=O)CCC(=O)ON=Cc1ccc(C)cc1: C=C(O)CCC(=O)ON=Cc1ccc(C)cc1, 13.3, 13.7, <1
CC(=O)CCC(=O)ON=Cc1ccc(C)cc1: C=c1ccc(=CNOC(O)=CCC(C)=O)cc1, 52.8, 54.4, <1